# Calculated electron affinities of radicals (gas phase, 298.15 K, ±0.6 kcal/mol)

{"radical": "[CH2]C(=O)c1cnns1", "anion": "[CH2-]C(=O)c1cnns1", "electron_affinity_kcal_per_mol": 62.8}
{"radical": "C=C(C)[CH]C(=O)N=CCC", "anion": "C=C(C)[CH-]C(=O)N=CCC", "electron_affinity_kcal_per_mol": 45.3}
{"radical": "O=C([CH]C1CC1)Oc1ccccc1", "anion": "O=C([CH-]C1CC1)Oc1ccccc1", "electron_affinity_kcal_per_mol": 44.0}
{"radical": "COc1ccc(CC[CH]C(N)=O)cc1", "anion": "COc1ccc(CC[CH-]C(N)=O)cc1", "electron_affinity_kcal_per_mol": 37.4}
{"radical": "COc1ccc(CCCC([NH])=O)cc1", "anion": "COc1ccc(CCCC([NH-])=O)cc1", "electron_affinity_kcal_per_mol": 68.7}